Conformers of CC(C)OC(=O)CS, calculated (gas phase, atoms numbered as in the SMILES, hydrogens last, machine-learned potential, ±0.4 kJ/mol):

| conformer | shape | relative energy (kJ/mol) |
| --- | --- | --- |
| 1 | C1-C2-O4-C5 -80°; C2-O4-C5-O6 -4°; O4-C5-C7-S8 -74°; C5-C7-S8-H18 67° | 0.0 |
| 2 | C1-C2-O4-C5 157°; C2-O4-C5-O6 0°; O4-C5-C7-S8 -153°; C5-C7-S8-H18 -37° | 0.4 |
| 3 | C1-C2-O4-C5 157°; C2-O4-C5-O6 -1°; O4-C5-C7-S8 179°; C5-C7-S8-H18 -180° | 5.5 |
| 4 | C1-C2-O4-C5 80°; C2-O4-C5-O6 3°; O4-C5-C7-S8 59°; C5-C7-S8-H18 146° | 7.5 |
| 5 | C1-C2-O4-C5 -63°; C2-O4-C5-O6 -2°; O4-C5-C7-S8 155°; C5-C7-S8-H18 37° | 10.6 |